Calculated bond dissociation enthalpies of NCCOCCl (gas phase, 298.15 K, from a machine-learned potential, ±0.018 eV):

bond: radicals formed; bond dissociation enthalpy (eV)
C-N: amino radical, [NH2] + [CH2]COCCl; 3.787
C-C: [CH2]N + [CH2]OCCl; 3.576
C-O: [CH2]CN + [O]CCl; 3.796
C-O: NCC[O] + [CH2]Cl; 3.764
C-Cl: [CH2]OCCN + chlorine atom, [Cl]; 3.630
N-H: [NH]CCOCCl + hydrogen atom, [H]; 4.389
C-H: N[CH]COCCl + hydrogen atom, [H]; 3.962
C-H: NC[CH]OCCl + hydrogen atom, [H]; 4.216
C-H: NCCO[CH]Cl + hydrogen atom, [H]; 4.189